## Computed conformers of CC#Cc1cccc(/C=C\Br)c1 (isolated molecules, atoms numbered as in the SMILES, hydrogens last, ±0.004 eV)

conformer: shape, energy above the lowest (eV)
- 1: C7-C8-C9-C10 31°, 0.000
- 2: C7-C8-C9-C10 -149°, 0.002